Acidities of FC(F)(F)C1CCCN1 (computed, gas phase, 298.15 K, machine-learned potential, ±0.5 kcal/mol):

ion formed: atom | deprotonation enthalpy (kcal/mol)
FC(F)(F)C1CCC[N-]1: N | 378.5